# Reaction enthalpies from bond strengths, computed (isolated molecules, 298.15 K, bond dissociation enthalpies in kJ/mol, ±3 kJ/mol)

C(=Cc1ccccc1)Oc1ccccc1 + CCl (chloromethane) -> COC=Cc1ccccc1 + Clc1ccccc1 (chlorobenzene); broken O-C in C(=Cc1ccccc1)Oc1ccccc1 298.1, C-Cl in CCl (chloromethane) 349.7; formed O-C in COC=Cc1ccccc1 230.6, C-Cl in Clc1ccccc1 (chlorobenzene) 405.4; ΔH 647.8 - 636.0 = 11.8 kJ/mol